# Enthalpies of homolysis of COC(=O)C=[N+](C)[O-], calculated (gas phase, 298.15 K, ±0.5 kcal/mol)

bond: radicals formed, enthalpy of homolysis (kcal/mol)
C-H: COC(=O)[C]=[N+](C)[O-] + [H], 117.9
C-C: CO[C]=O + [CH]=[N+](C)[O-], 108.1
C-O: C[O] + C[N+]([O-])=C[C]=O, 100.1
C-H: [CH2][N+]([O-])=CC(=O)OC + [H], 99.9
C-H: [CH2]OC(=O)C=[N+](C)[O-] + [H], 99.0
C-O: [CH3] + C[N+]([O-])=CC([O])=O, 88.2